Geometry and vibrations (calculated, isolated molecules, Å, at the energy minimum)

O=C(O)[C@H]1CSC[C@H]2Cc3ccccc3[C@]21CCO, C15H18O3S

37
C15H18O3S
O -1.31 -2.81 -0.46
H 0.31 2.41 0.27
H 1.07 1.47 -1.68
H 4.16 -2.20 1.62
C 0.80 1.12 1.91
H -1.11 2.72 -1.63
C 3.29 -1.70 1.21
H 3.25 -2.93 -0.55
C -0.13 0.38 -0.29
C -1.53 1.96 1.23
C -0.14 1.54 0.76
C 0.11 0.93 -1.71
O -1.52 -1.57 -2.30
H 1.29 -1.81 -1.53
H -2.03 0.38 -2.84
C 2.78 -2.12 -0.02
C -1.43 -1.63 -1.10
H -1.46 2.81 1.91
H -0.52 2.29 -3.23
C -0.92 1.88 -2.30
C 2.70 -0.65 1.90
H -1.31 -3.49 -1.14
C 1.59 -0.02 1.35
C -1.46 -0.43 -0.18
H 0.22 0.80 2.78
C -1.77 -0.79 1.27
H -2.57 -1.53 1.32
C 1.67 -1.49 -0.57
H 3.11 -0.32 2.84
C 1.07 -0.44 0.13
S -2.39 0.66 2.16
H -2.14 2.26 0.38
H -0.90 -1.21 1.76
H 1.43 1.94 2.24
H -2.26 0.19 -0.58
H 0.25 0.10 -2.41
O -2.19 1.28 -2.54

Harmonic vibrations (cm^-1): 54, 68, 72, 98, 119, 138, 168, 178, 209, 224, 231, 262, 267, 285, 323, 357, 392, 447, 463, 482, 500, 512, 532, 552, 570, 607, 611, 638, 652, 684, 719, 739, 767, 782, 790, 835, 839, 866, 878, 887, 930, 939, 959, 964, 999, 1001, 1029, 1045, 1051, 1069, 1094, 1103, 1124, 1131, 1144, 1173, 1178, 1190, 1203, 1217, 1224, 1228, 1256, 1268, 1274, 1298, 1311, 1319, 1333, 1345, 1351, 1364, 1383, 1387, 1390, 1401, 1450, 1482, 1489, 1489, 1494, 1500, 1521, 1528, 1632, 1652, 1774, 3009, 3026, 3034, 3036, 3056, 3065, 3066, 3084, 3085, 3087, 3105, 3127, 3170, 3177, 3190, 3204, 3748, 3759
Zero-point energy: 193.7 kcal/mol
Entropy at 298.15 K (vibrations below 60 cm^-1 counted as 60): 536.5 J/(mol K)
Rotational constants (GHz): 0.450, 0.346, 0.288

O=C(O)[C@H]1CSC[C@H]2Cc3ccccc3[C@@]21CCO, C15H18O3S

37
C15H18O3S
C -1.27 -0.45 -1.25
H 0.81 2.18 2.18
C -0.21 1.60 -0.14
H -1.53 -1.49 -1.02
H -0.96 2.16 0.42
C 1.17 2.10 0.27
C -2.72 0.34 1.21
C 0.98 -0.96 -1.60
H -0.34 1.90 -1.18
C -2.57 0.27 -1.53
H -3.03 -0.11 -2.44
C -0.48 0.07 -0.01
S -3.75 -0.10 -0.20
H 4.01 -2.46 -1.54
H -3.28 0.01 2.08
C -0.23 -0.51 -2.37
H 3.75 -1.99 0.86
O -0.12 -0.85 3.22
C -1.31 -0.29 1.24
C 0.82 -0.70 -0.24
H -0.52 -1.20 -3.16
H 1.74 -0.84 1.71
H -2.45 1.34 -1.64
O 1.52 1.84 1.62
O -0.82 1.25 3.03
C 2.12 -1.59 -2.08
H 1.22 3.18 0.06
H 2.23 -1.80 -3.14
C 3.12 -1.96 -1.19
H -1.41 -1.38 1.27
C 2.97 -1.70 0.17
H -0.07 0.47 -2.83
C -0.72 0.14 2.56
C 1.83 -1.06 0.66
H 0.21 -0.48 4.05
H -2.64 1.43 1.28
H 1.94 1.62 -0.33

Harmonic vibrations (cm^-1): 51, 57, 79, 124, 134, 141, 157, 184, 194, 238, 245, 264, 270, 312, 332, 341, 357, 423, 435, 447, 477, 504, 514, 557, 570, 592, 613, 642, 654, 690, 739, 747, 765, 775, 809, 825, 829, 873, 881, 886, 920, 940, 957, 970, 999, 1004, 1032, 1043, 1054, 1067, 1082, 1113, 1119, 1125, 1149, 1155, 1164, 1177, 1187, 1189, 1220, 1237, 1243, 1266, 1281, 1289, 1296, 1318, 1331, 1342, 1349, 1362, 1381, 1395, 1401, 1421, 1438, 1467, 1480, 1483, 1494, 1499, 1512, 1519, 1627, 1655, 1782, 3009, 3017, 3028, 3039, 3053, 3067, 3075, 3080, 3090, 3103, 3105, 3123, 3175, 3186, 3201, 3247, 3749, 3806
Zero-point energy: 193.6 kcal/mol
Entropy at 298.15 K (vibrations below 60 cm^-1 counted as 60): 535.6 J/(mol K)
Rotational constants (GHz): 0.478, 0.342, 0.255

O=C(O)[C@H]1CSC[C@@H]2Cc3ccccc3[C@@]21CCO, C15H18O3S

37
C15H18O3S
C -0.25 -0.15 -0.26
H 1.61 2.10 -0.39
C -2.81 -0.10 -0.66
C 0.20 -0.12 -1.72
H 1.59 -0.43 3.89
H -0.60 -0.44 -2.38
H -1.76 0.73 1.00
H 2.16 0.21 -3.43
O 1.90 -0.71 -3.36
H 3.10 2.76 1.46
O -1.93 2.15 -1.88
C 0.77 -0.27 1.91
H 0.17 -2.32 2.32
H -1.50 -2.61 -1.20
H -1.57 -3.37 0.38
C 2.44 1.91 1.58
C -1.56 -2.41 -0.13
H -1.83 3.08 -2.11
C -1.50 2.03 -0.60
H 3.09 1.52 3.58
C 2.44 1.21 2.78
C 0.77 0.44 0.71
H -1.16 -1.16 2.31
H -3.70 0.51 -0.55
C -0.37 -1.59 0.32
C 1.61 1.53 0.53
H -2.68 -0.31 -1.72
C 1.59 0.12 2.96
H 2.23 -0.73 -1.30
H 0.41 0.92 -2.00
C 1.44 -0.94 -2.03
H 1.23 -2.00 -1.99
O -1.09 2.98 0.02
C -1.60 0.62 -0.07
H 0.52 -2.12 -0.01
S -3.15 -1.64 0.22
C -0.20 -1.41 1.84

Harmonic vibrations (cm^-1): 42, 58, 72, 85, 89, 110, 131, 159, 188, 225, 229, 259, 264, 278, 285, 298, 354, 369, 404, 451, 478, 492, 530, 546, 571, 601, 624, 641, 653, 704, 728, 740, 750, 768, 780, 812, 832, 839, 875, 885, 906, 925, 955, 998, 999, 1014, 1033, 1045, 1062, 1080, 1087, 1093, 1104, 1123, 1142, 1174, 1176, 1185, 1190, 1210, 1216, 1228, 1254, 1262, 1280, 1299, 1317, 1332, 1335, 1345, 1350, 1356, 1364, 1369, 1379, 1402, 1436, 1466, 1474, 1488, 1492, 1498, 1514, 1525, 1631, 1656, 1807, 3023, 3027, 3029, 3035, 3042, 3065, 3077, 3079, 3090, 3096, 3110, 3120, 3175, 3180, 3192, 3205, 3759, 3842
Zero-point energy: 192.9 kcal/mol
Entropy at 298.15 K (vibrations below 60 cm^-1 counted as 60): 553.6 J/(mol K)
Rotational constants (GHz): 0.410, 0.309, 0.287

CC(=O)NCC(=O)c1cccc([N+](=O)[O-])c1, C10H10N2O4

26
C10H10N2O4
H -0.84 4.82 -1.53
H -1.93 4.49 -2.90
H 3.34 -2.35 2.42
O 1.45 1.64 0.47
C 0.11 -1.72 0.38
C -1.76 4.33 -1.84
C 0.68 0.73 0.22
H -0.60 0.36 -1.46
C 1.58 -3.24 1.57
C 2.44 -2.18 1.85
C 2.13 -0.90 1.40
N -0.68 2.37 -0.89
C -1.75 2.84 -1.58
H 0.06 2.97 -0.57
O -2.65 2.10 -1.95
C 0.97 -0.66 0.67
H 1.79 -4.24 1.91
O -1.45 -3.86 -0.16
H -2.60 4.77 -1.30
H 2.78 -0.06 1.61
O -0.20 -5.19 1.00
N -0.47 -4.10 0.54
H -0.80 -1.59 -0.19
C -0.59 0.98 -0.56
C 0.43 -2.98 0.84
H -1.45 0.66 0.04

Harmonic vibrations (cm^-1): 20, 39, 44, 50, 60, 60, 141, 151, 186, 198, 238, 268, 344, 370, 424, 430, 438, 475, 490, 550, 584, 633, 644, 658, 690, 713, 748, 808, 833, 902, 930, 971, 990, 1007, 1011, 1017, 1021, 1030, 1062, 1107, 1127, 1179, 1189, 1241, 1255, 1280, 1315, 1348, 1384, 1393, 1412, 1464, 1481, 1488, 1499, 1520, 1546, 1596, 1632, 1666, 1739, 1754, 3028, 3057, 3060, 3143, 3152, 3204, 3217, 3229, 3236, 3633
Zero-point energy: 122.7 kcal/mol
Entropy at 298.15 K (vibrations below 60 cm^-1 counted as 60): 529.1 J/(mol K)
Rotational constants (GHz): 0.997, 0.243, 0.196

C=CCc1ccc(-c2ccc([N+](=O)[O-])cc2)o1, C13H11NO3

28
C13H11NO3
H -2.49 -0.53 -1.70
C -0.39 0.29 -0.24
H 3.37 4.56 1.30
H 0.85 3.77 2.85
H -0.35 3.55 0.18
C -0.97 1.49 -0.52
H 2.31 5.64 2.36
C -0.20 2.48 0.17
H 0.44 -4.26 -0.32
H -1.84 1.66 -1.13
C 1.71 3.63 2.21
C -1.31 -3.66 -1.38
H 2.02 1.54 2.49
C 1.93 2.25 1.67
O 0.69 0.48 0.57
O -0.90 -5.93 -1.39
N -1.63 -5.04 -1.78
C -1.84 -1.34 -1.40
C 2.51 4.67 1.94
C 0.12 -2.13 -0.24
O -2.62 -5.21 -2.48
H -3.02 -2.86 -2.38
C -2.15 -2.63 -1.78
C -0.18 -3.43 -0.62
H 2.86 2.21 1.11
C -0.70 -1.07 -0.63
C 0.80 1.81 0.81
H 1.00 -1.93 0.36

Harmonic vibrations (cm^-1): 27, 31, 55, 59, 65, 90, 152, 180, 214, 252, 270, 326, 358, 409, 415, 485, 495, 508, 538, 589, 628, 639, 667, 701, 728, 761, 768, 804, 845, 860, 865, 876, 922, 932, 945, 965, 986, 995, 997, 1020, 1031, 1040, 1081, 1124, 1135, 1136, 1200, 1215, 1235, 1255, 1310, 1322, 1328, 1336, 1347, 1383, 1400, 1448, 1462, 1483, 1524, 1578, 1593, 1636, 1651, 1657, 1699, 3032, 3072, 3146, 3160, 3200, 3214, 3235, 3236, 3241, 3258, 3271
Zero-point energy: 134.5 kcal/mol
Entropy at 298.15 K (vibrations below 60 cm^-1 counted as 60): 516.4 J/(mol K)
Rotational constants (GHz): 2.064, 0.163, 0.152